Computed proton affinities (isolated molecules, 298.15 K, ±2 kJ/mol)

CC(=O)NC(CC=O)COC(C)=O:

ion formed	atom	proton affinity (kJ/mol)
CC(=O)OCC(CC=O)NC(C)=[OH+]	O	909

CC(=O)NCC(C#N)CC=O:

ion formed	atom	proton affinity (kJ/mol)
CC(=[OH+])NCC(C#N)CC=O	O	896

CC(=O)NCC(C)CC=O:

ion formed	atom	proton affinity (kJ/mol)
CC(=[OH+])NCC(C)CC=O	O	933

CC(=O)NCC(CC=O)C(C)C:

ion formed	atom	proton affinity (kJ/mol)
CC(=[OH+])NCC(CC=O)C(C)C	O	949

CC(=O)NCCCC=O:

ion formed	atom	proton affinity (kJ/mol)
CC(=[OH+])NCCCC=O	O	937

CC(=O)OC(C)CC=O:

ion formed	atom	proton affinity (kJ/mol)
CC(=[OH+])OC(C)CC=O	O	875

CC(=O)OC(CC=O)CCc1ccccc1:

ion formed	atom	proton affinity (kJ/mol)
CC(=O)OC(CC=[OH+])CCc1ccccc1	O	884
CC(=[OH+])OC(CC=O)CCc1ccccc1	O	876
CC(=O)[OH+]C(CC=O)CCc1ccccc1	O	832

CC(=O)OCC(CC=O)c1cccs1:

ion formed	atom	proton affinity (kJ/mol)
CC(=[OH+])OCC(CC=O)c1cccs1	O	861
CC(=O)OCC(CC=[OH+])c1cccs1	O	841

CC(Br)CC=O:

ion formed	atom	proton affinity (kJ/mol)
CC(Br)CC=[OH+]	O	797

CC(C)(C)C(CC=O)CC=O:

ion formed	atom	proton affinity (kJ/mol)
CC(C)(C)C(CC=O)CC=[OH+]	O	874

CC(C)(C)C(CC=O)CCCl:

ion formed	atom	proton affinity (kJ/mol)
CC(C)(C)C(CC=[OH+])CCCl	O	835

CC(C)C(C)CC=O:

ion formed	atom	proton affinity (kJ/mol)
CC(C)C(C)CC=[OH+]	O	804